Heats of reaction (calculated, gas phase, 298.15 K, ±0.6 kcal/mol)

reaction: type; heat of reaction (kcal/mol); Gibbs energy of reaction (kcal/mol); log10 K
- O=C1C=CCC(Cl)C1 + Cl -> O=C1CC(Cl)CC(Cl)C1: addition of hydrogen chloride to the C=C bond; -11.4; -0.5; 0.4
- O=C1C=CCC(Cl)C1 + Cl -> O=C1CC(Cl)CCC1Cl: addition of hydrogen chloride to the C=C bond; -10.2; 0.9; -0.7
- COC(=N)CC(N)=O + O -> COC(=N)CC(=O)O + N: hydrolysis of the C(=O)-N bond; 1.7; 1.8; -1.3
- COC(=N)CC(N)=O + [H][H] -> COC(N)CC(N)=O: hydrogenation of the C=N bond; -14.5; -5.7; 4.2